## Computed weakest bonds of unstable molecules (isolated molecules, 298.15 K, from a machine-learned potential, ±0.5 kcal/mol)

molecule,weakest bond,bond dissociation enthalpy (kcal/mol)
CC(N)O[N+](=O)[O-],N-O,43.6
O=[N+]([O-])OCCCCO,N-O,40.9
O=C(C[SiH3])OO[N+](=O)[O-],N-O,28.8